# Calculated conformers of CC(=O)Nc1c[nH]cc1NC(=O)[C@H]1CC[C@H]2CCNC[C@]2(N)C1 (gas phase, atoms numbered as in the SMILES, hydrogens last, from a machine-learned potential, ±0.4 kJ/mol)

conformer	shape	relative energy (kJ/mol)
1	C1-C2-N4-C5 -178°; C2-N4-C5-C6 10°; C8-C9-N10-C11 149°; C9-N10-C11-O12 4°; N10-C11-C13-C14 -81°; C11 on C13 axial; C17 on C16 equatorial; C20 on C21 equatorial; N22 on C21 axial; C15 on C16 equatorial; N22 on C21 axial; C23 on C21 equatorial; hydrogen bond N4-H···O12 1.82 Å; hydrogen bond N10-H···N22 1.84 Å	0.0
2	C1-C2-N4-C5 174°; C2-N4-C5-C6 -7°; C8-C9-N10-C11 -147°; C9-N10-C11-O12 -6°; N10-C11-C13-C14 -131°; C11 on C13 axial; C17 on C16 equatorial; C20 on C21 equatorial; N22 on C21 axial; C15 on C16 equatorial; N22 on C21 axial; C23 on C21 equatorial; hydrogen bond N4-H···O12 1.84 Å; hydrogen bond N10-H···N22 2.02 Å; hydrogen bond N22-H···N19 2.23 Å	0.4
3	C1-C2-N4-C5 177°; C2-N4-C5-C6 -137°; C8-C9-N10-C11 5°; C9-N10-C11-O12 -16°; N10-C11-C13-C14 -169°; C11 on C13 axial; C17 on C16 equatorial; C20 on C21 equatorial; N22 on C21 axial; C15 on C16 equatorial; N22 on C21 axial; C23 on C21 equatorial; hydrogen bond N10-H···O3 1.97 Å	3.7
4	C1-C2-N4-C5 175°; C2-N4-C5-C6 -10°; C8-C9-N10-C11 -15°; C9-N10-C11-O12 -10°; N10-C11-C13-C14 167°; C11 on C13 axial; C17 on C16 equatorial; C20 on C21 equatorial; N22 on C21 axial; C15 on C16 equatorial; N22 on C21 axial; C23 on C21 equatorial	23.6
5	C1-C2-N4-C5 -178°; C2-N4-C5-C6 2°; C8-C9-N10-C11 172°; C9-N10-C11-O12 2°; N10-C11-C13-C14 -65°; hydrogen bond N4-H···O12 1.77 Å; hydrogen bond N10-H···N22 2.09 Å	36.5